Enthalpies of homolysis (calculated, gas phase, 298.15 K, some bonds left out, ±0.5 kcal/mol)

**COc1ccc(CC(O)(O)SC)cc1**

{"bond": "C-O", "radicals_formed": "[CH3] (methyl radical) + CSC(O)(O)Cc1ccc([O])cc1", "enthalpy_of_homolysis_kcal_per_mol": 65.0}
{"bond": "C-O", "radicals_formed": "C[O] (methoxy radical) + CSC(O)(O)Cc1cc[c]cc1", "enthalpy_of_homolysis_kcal_per_mol": 102.0}
{"bond": "C-C", "radicals_formed": "COc1cc[c]cc1 + [CH2]C(O)(O)SC", "enthalpy_of_homolysis_kcal_per_mol": 105.0}
{"bond": "C-C", "radicals_formed": "[CH2]c1ccc(OC)cc1 + CS[C](O)O", "enthalpy_of_homolysis_kcal_per_mol": 75.2}
{"bond": "C-O", "radicals_formed": "COc1ccc(C[C](O)SC)cc1 + [OH] (hydroxyl radical)", "enthalpy_of_homolysis_kcal_per_mol": 95.3}
{"bond": "C-S", "radicals_formed": "COc1ccc(C[C](O)O)cc1 + C[S]", "enthalpy_of_homolysis_kcal_per_mol": 71.4}
{"bond": "C-S", "radicals_formed": "COc1ccc(CC(O)(O)[S])cc1 + [CH3] (methyl radical)", "enthalpy_of_homolysis_kcal_per_mol": 75.6}
{"bond": "C-H", "radicals_formed": "[CH2]Oc1ccc(CC(O)(O)SC)cc1 + [H] (hydrogen atom)", "enthalpy_of_homolysis_kcal_per_mol": 97.7}
{"bond": "C-H", "radicals_formed": "COc1[c]cc(CC(O)(O)SC)cc1 + [H] (hydrogen atom)", "enthalpy_of_homolysis_kcal_per_mol": 114.6}
{"bond": "C-H", "radicals_formed": "COc1c[c]c(CC(O)(O)SC)cc1 + [H] (hydrogen atom)", "enthalpy_of_homolysis_kcal_per_mol": 112.5}
{"bond": "C-H", "radicals_formed": "COc1ccc([CH]C(O)(O)SC)cc1 + [H] (hydrogen atom)", "enthalpy_of_homolysis_kcal_per_mol": 89.0}
{"bond": "O-H", "radicals_formed": "COc1ccc(CC([O])(O)SC)cc1 + [H] (hydrogen atom)", "enthalpy_of_homolysis_kcal_per_mol": 101.8}
{"bond": "C-H", "radicals_formed": "[CH2]SC(O)(O)Cc1ccc(OC)cc1 + [H] (hydrogen atom)", "enthalpy_of_homolysis_kcal_per_mol": 94.2}

**CP(C)C(C)(O)O**

{"bond": "C-P", "radicals_formed": "[CH3] (methyl radical) + C[P]C(C)(O)O", "enthalpy_of_homolysis_kcal_per_mol": 75.3}
{"bond": "C-P", "radicals_formed": "C[P]C + C[C](O)O", "enthalpy_of_homolysis_kcal_per_mol": 66.7}
{"bond": "C-C", "radicals_formed": "CP(C)[C](O)O + [CH3] (methyl radical)", "enthalpy_of_homolysis_kcal_per_mol": 84.4}
{"bond": "C-O", "radicals_formed": "C[C](O)P(C)C + [OH] (hydroxyl radical)", "enthalpy_of_homolysis_kcal_per_mol": 93.7}
{"bond": "C-H", "radicals_formed": "[CH2]P(C)C(C)(O)O + [H] (hydrogen atom)", "enthalpy_of_homolysis_kcal_per_mol": 97.3}
{"bond": "C-H", "radicals_formed": "[CH2]C(O)(O)P(C)C + [H] (hydrogen atom)", "enthalpy_of_homolysis_kcal_per_mol": 100.8}

**CP(C)C(O)(O)CO**

{"bond": "C-P", "radicals_formed": "[CH3] (methyl radical) + C[P]C(O)(O)CO", "enthalpy_of_homolysis_kcal_per_mol": 75.1}
{"bond": "C-P", "radicals_formed": "C[P]C + OC[C](O)O", "enthalpy_of_homolysis_kcal_per_mol": 68.7}
{"bond": "C-O", "radicals_formed": "CP(C)[C](O)CO + [OH] (hydroxyl radical)", "enthalpy_of_homolysis_kcal_per_mol": 95.4}
{"bond": "C-C", "radicals_formed": "CP(C)[C](O)O + [CH2]O", "enthalpy_of_homolysis_kcal_per_mol": 83.3}
{"bond": "C-O", "radicals_formed": "[CH2]C(O)(O)P(C)C + [OH] (hydroxyl radical)", "enthalpy_of_homolysis_kcal_per_mol": 95.5}
{"bond": "C-H", "radicals_formed": "[CH2]P(C)C(O)(O)CO + [H] (hydrogen atom)", "enthalpy_of_homolysis_kcal_per_mol": 96.8}
{"bond": "C-H", "radicals_formed": "CP(C)C(O)(O)[CH]O + [H] (hydrogen atom)", "enthalpy_of_homolysis_kcal_per_mol": 93.7}
{"bond": "O-H", "radicals_formed": "CP(C)C(O)(O)C[O] + [H] (hydrogen atom)", "enthalpy_of_homolysis_kcal_per_mol": 107.5}

**CP(C)C(O)(O)C[N+](=O)[O-]**

{"bond": "C-P", "radicals_formed": "[CH3] (methyl radical) + C[P]C(O)(O)C[N+](=O)[O-]", "enthalpy_of_homolysis_kcal_per_mol": 75.6}
{"bond": "C-P", "radicals_formed": "C[P]C + O=[N+]([O-])C[C](O)O", "enthalpy_of_homolysis_kcal_per_mol": 66.2}
{"bond": "C-O", "radicals_formed": "CP(C)[C](O)C[N+](=O)[O-] + [OH] (hydroxyl radical)", "enthalpy_of_homolysis_kcal_per_mol": 93.3}
{"bond": "C-C", "radicals_formed": "CP(C)[C](O)O + [CH2][N+](=O)[O-]", "enthalpy_of_homolysis_kcal_per_mol": 84.4}
{"bond": "C-H", "radicals_formed": "[CH2]P(C)C(O)(O)C[N+](=O)[O-] + [H] (hydrogen atom)", "enthalpy_of_homolysis_kcal_per_mol": 96.9}
{"bond": "C-H", "radicals_formed": "CP(C)C(O)(O)[CH][N+](=O)[O-] + [H] (hydrogen atom)", "enthalpy_of_homolysis_kcal_per_mol": 98.1}
{"bond": "C-N", "radicals_formed": "[CH2]C(O)(O)P(C)C + O=[N+][O-]", "enthalpy_of_homolysis_kcal_per_mol": 60.2}

**CP(C)C(O)(O)Cc1ccc(N)cc1**

{"bond": "C-P", "radicals_formed": "[CH3] (methyl radical) + C[P]C(O)(O)Cc1ccc(N)cc1", "enthalpy_of_homolysis_kcal_per_mol": 75.1}
{"bond": "C-P", "radicals_formed": "C[P]C + Nc1ccc(C[C](O)O)cc1", "enthalpy_of_homolysis_kcal_per_mol": 66.9}
{"bond": "C-O", "radicals_formed": "CP(C)[C](O)Cc1ccc(N)cc1 + [OH] (hydroxyl radical)", "enthalpy_of_homolysis_kcal_per_mol": 94.4}
{"bond": "C-C", "radicals_formed": "CP(C)[C](O)O + [CH2]c1ccc(N)cc1", "enthalpy_of_homolysis_kcal_per_mol": 72.4}
{"bond": "C-C", "radicals_formed": "[CH2]C(O)(O)P(C)C + Nc1cc[c]cc1", "enthalpy_of_homolysis_kcal_per_mol": 104.0}
{"bond": "C-N", "radicals_formed": "CP(C)C(O)(O)Cc1cc[c]cc1 + [NH2] (amino radical)", "enthalpy_of_homolysis_kcal_per_mol": 104.3}
{"bond": "C-H", "radicals_formed": "[CH2]P(C)C(O)(O)Cc1ccc(N)cc1 + [H] (hydrogen atom)", "enthalpy_of_homolysis_kcal_per_mol": 97.1}
{"bond": "C-H", "radicals_formed": "CP(C)C(O)(O)[CH]c1ccc(N)cc1 + [H] (hydrogen atom)", "enthalpy_of_homolysis_kcal_per_mol": 88.5}
{"bond": "C-H", "radicals_formed": "CP(C)C(O)(O)Cc1[c]cc(N)cc1 + [H] (hydrogen atom)", "enthalpy_of_homolysis_kcal_per_mol": 112.4}
{"bond": "C-H", "radicals_formed": "CP(C)C(O)(O)Cc1c[c]c(N)cc1 + [H] (hydrogen atom)", "enthalpy_of_homolysis_kcal_per_mol": 113.2}
{"bond": "N-H", "radicals_formed": "CP(C)C(O)(O)Cc1ccc([NH])cc1 + [H] (hydrogen atom)", "enthalpy_of_homolysis_kcal_per_mol": 90.7}

**CP(C)C(O)(O)Cc1ccccc1**

{"bond": "C-P", "radicals_formed": "[CH3] (methyl radical) + C[P]C(O)(O)Cc1ccccc1", "enthalpy_of_homolysis_kcal_per_mol": 75.2}
{"bond": "C-P", "radicals_formed": "C[P]C + O[C](O)Cc1ccccc1", "enthalpy_of_homolysis_kcal_per_mol": 68.1}
{"bond": "C-O", "radicals_formed": "CP(C)[C](O)Cc1ccccc1 + [OH] (hydroxyl radical)", "enthalpy_of_homolysis_kcal_per_mol": 94.5}
{"bond": "C-C", "radicals_formed": "CP(C)[C](O)O + [CH2]c1ccccc1 (benzyl radical)", "enthalpy_of_homolysis_kcal_per_mol": 73.0}
{"bond": "C-C", "radicals_formed": "[CH2]C(O)(O)P(C)C + [c]1ccccc1 (phenyl radical)", "enthalpy_of_homolysis_kcal_per_mol": 102.9}
{"bond": "C-H", "radicals_formed": "[CH2]P(C)C(O)(O)Cc1ccccc1 + [H] (hydrogen atom)", "enthalpy_of_homolysis_kcal_per_mol": 97.0}
{"bond": "C-H", "radicals_formed": "CP(C)C(O)(O)[CH]c1ccccc1 + [H] (hydrogen atom)", "enthalpy_of_homolysis_kcal_per_mol": 89.5}
{"bond": "C-H", "radicals_formed": "CP(C)C(O)(O)Cc1[c]cccc1 + [H] (hydrogen atom)", "enthalpy_of_homolysis_kcal_per_mol": 112.6}
{"bond": "C-H", "radicals_formed": "CP(C)C(O)(O)Cc1c[c]ccc1 + [H] (hydrogen atom)", "enthalpy_of_homolysis_kcal_per_mol": 112.6}
{"bond": "C-H", "radicals_formed": "CP(C)C(O)(O)Cc1cc[c]cc1 + [H] (hydrogen atom)", "enthalpy_of_homolysis_kcal_per_mol": 112.9}